A relaxed molecule, calculated positions (bohr). Atoms in the order of the SMILES, hydrogens last

OCC/N=C\C=C\Oc1ccccc1

atom,x (bohr),y (bohr),z (bohr)
O1,-7.515,-3.794,4.085
C2,-5.327,-4.844,2.976
C3,-3.747,-2.808,1.728
N4,-5.355,-1.501,-0.090
C5,-4.367,0.169,-1.523
C6,-1.744,0.990,-1.585
C7,-1.073,2.800,-3.229
O8,1.245,3.822,-3.551
C9,3.171,2.867,-2.041
C10,4.538,0.795,-2.879
C11,6.519,-0.099,-1.400
C12,7.105,1.074,0.878
C13,5.710,3.150,1.684
C14,3.725,4.060,0.222
H15,-8.253,-2.754,2.787
H16,-4.267,-5.766,4.480
H17,-5.834,-6.270,1.565
H18,-3.088,-1.477,3.166
H19,-2.096,-3.652,0.813
H20,-5.633,1.100,-2.850
H21,-0.376,0.171,-0.313
H22,-2.419,3.651,-4.511
H23,4.048,-0.083,-4.655
H24,7.604,-1.710,-2.032
H25,8.644,0.375,2.021
H26,6.165,4.068,3.451
H27,2.616,5.671,0.807

Double bonds: N4=C5, C6=C7
Aromatic bonds: C9:C10, C9:C14, C10:C11, C11:C12, C12:C13, C13:C14

Angles: O1–C2–C3 111°, C2–C3–N4 108°, C3–N4–C5 119°, N4–C5–C6 128°, C5–C6–C7 119°, C6–C7–O8 127°, C7–O8–C9 117°, O8–C9–C10 119°, O8–C9–C14 119°, C10–C9–C14 122°, C9–C10–C11 119°, C10–C11–C12 120°, C11–C12–C13 120°, C12–C13–C14 120°, C9–C14–C13 119°